Acidities (calculated, gas phase, 298.15 K, from a machine-learned potential, ±0.5 kcal/mol)

CC(=O)NC1CCC(C(C)C)C1:

ion formed	atom	deprotonation enthalpy (kcal/mol)
CC(=O)[N-]C1CCC(C(C)C)C1	N	357.9
[CH2-]C(=O)NC1CCC(C(C)C)C1	C	376.2

C#Cc1cnc(Br)cn1:

ion formed	atom	deprotonation enthalpy (kcal/mol)
[C-]#Cc1cnc(Br)cn1	C	358.8

CCCC(=O)NCCN:

ion formed	atom	deprotonation enthalpy (kcal/mol)
CCCC(=O)[N-]CCN	N	356.1
CC[CH-]C(=O)NCCN	C	372.9
CCCC(=O)NCC[NH-]	N	380.3

O=C1CC(F)CCN1S:

ion formed	atom	deprotonation enthalpy (kcal/mol)
O=C1CC(F)CCN1[S-]	S	338.6
O=C1[CH-]C(F)CCN1S	C	355.1

NCCC=CC(=O)C[N+](=O)[O-]:

ion formed	atom	deprotonation enthalpy (kcal/mol)
NCCC=CC(=O)[CH-][N+](=O)[O-]	C	331.0

O=CC1(CO)CNCC2Oc3cnc(B(O)O)nc3C21:

ion formed	atom	deprotonation enthalpy (kcal/mol)
O=CC1(CO)CNCC2Oc3cnc(B([O-])O)nc3C21	O	356.2
O=CC1(C[O-])CNCC2Oc3cnc(B(O)O)nc3C21	O	356.7
O=CC1(CO)C[N-]CC2Oc3cnc(B(O)O)nc3C21	N	363.5

CC(=O)C1CC(C(=O)O)CCC1=O:

ion formed	atom	deprotonation enthalpy (kcal/mol)
CC(=O)C1CC(C(=O)[O-])CCC1=O	O	333.8
CC(=O)[C-]1CC(C(=O)O)CCC1=O	C	336.7
[CH2-]C(=O)C1CC(C(=O)O)CCC1=O	C	353.2
CC(=O)C1CC(C(=O)O)C[CH-]C1=O	C	354.3
CC(=O)C1C[C-](C(=O)O)CCC1=O	C	355.5

C#CC1CCCC(OC(C)=O)N1:

ion formed	atom	deprotonation enthalpy (kcal/mol)
C#CC1CCCC(OC([CH2-])=O)N1	C	369.1
[C-]#CC1CCCC(OC(C)=O)N1	C	370.9